Reaction enthalpies from bond strengths (calculated, isolated molecules, 298.15 K, bond dissociation enthalpies in kcal/mol, machine-learned potential, ±0.5 kcal/mol):

CC(=O)NCPCCl + methane, C → CPCCl + N-methylacetamide, CNC(C)=O
Broken: P-C in CC(=O)NCPCCl 66.1, C-H in methane, C 104.7
Formed: P-C in CPCCl 75.0, C-H in N-methylacetamide, CNC(C)=O 93.7
ΔH = 170.8 - 168.7 = 2.1 kcal/mol